Heats of reaction (computed, isolated molecules, 298.15 K, ±0.7 kcal/mol):

| reaction | type | ΔH (kcal/mol) | ΔG (kcal/mol) |
| --- | --- | --- | --- |
| CSc1ccc(S)s1 + chlorine (ClCl) = CSc1sc(S)cc1Cl + hydrogen chloride (Cl) | chlorination of the aromatic ring | -27.8 | -27.1 |
| C[Si](C)(C)c1ccc(-c2ccc(Cl)cc2)s1 + chlorine (ClCl) = C[Si](C)(C)c1sc(-c2ccc(Cl)cc2)cc1Cl + hydrogen chloride (Cl) | chlorination of the aromatic ring | -29.4 | -28.6 |
| C[Si](C)(C)c1ccc(N)s1 + chlorine (ClCl) = C[Si](C)(C)c1sc(N)cc1Cl + hydrogen chloride (Cl) | chlorination of the aromatic ring | -29.7 | -29.0 |